Geometry (computed, gas phase, Å, at the energy minimum)

CO[C@H]1CCC=C[C@@H]1c1ccc([N+](=O)[O-])cc1, C13H15NO3:

32
CO[C@H]1CCC=C[C@@H]1c1ccc([N+](=O)[O-])cc1
C -0.4502 -0.9163 0.1762
C -0.2956 2.8985 0.5037
H 0.0856 1.7492 3.7605
C 0.2987 1.9728 -2.4172
C -0.1046 1.5329 -0.1356
C -0.0671 1.7198 2.6886
H 1.2204 1.3840 -2.4126
C -0.8031 -2.7825 -1.3266
N 0.7144 -4.7147 -1.2859
C 0.6691 -1.5654 0.7002
H -0.8925 -0.2019 2.7743
O 1.7165 -5.2257 -0.8068
H -1.9093 0.5938 0.4498
C 0.3314 2.9274 1.8924
H 1.2387 -1.0940 1.4900
H 0.1375 3.6735 -0.1289
C -0.8438 0.4582 0.6624
H 0.5495 3.0231 -2.2489
O -0.6113 1.4860 -1.4555
H 0.9663 1.2822 -0.1466
H -1.3549 -3.2762 -2.1104
O 0.0233 -5.2239 -2.1562
C 0.3128 -3.3976 -0.7807
C 1.0609 -2.8099 0.2268
H -2.0347 -1.0331 -1.2608
C -0.6070 0.6295 2.1405
H 1.4221 2.9725 1.8157
H -1.3684 3.0912 0.5737
H -0.1805 1.8769 -3.3870
H 1.9216 -3.3248 0.6229
H 0.0300 3.8317 2.4231
C -1.1758 -1.5374 -0.8413

Rotational constants (GHz): 1.017, 0.239, 0.212

COC[C@H]1C=CCCC1, C8H14O:

23
COC[C@H]1C=CCCC1
H 1.4332 -0.7036 -1.0042
H -0.9290 2.4373 -1.8455
H -0.9226 0.6625 -3.5766
H 0.7808 -0.6177 3.9735
C 0.3929 0.3536 3.6502
H 0.8194 -1.2928 1.6881
H 1.3455 0.3465 1.2572
H 0.5079 -2.1626 -0.6737
C 0.4179 -1.1092 -0.9440
H 1.2347 1.0440 3.5362
O -0.3337 0.2354 2.4509
H -1.2922 -1.3005 -2.2220
H 0.7427 0.7976 -3.0711
C 0.4641 -0.2903 1.4139
C -0.7376 1.0184 -0.3247
C -0.2597 -0.9505 -2.2986
H -1.0688 1.7098 0.4398
C -0.6692 1.4149 -1.5980
H -1.2654 -0.9177 0.3800
C -0.2560 0.5131 -2.7252
C -0.3538 -0.3601 0.1381
H 0.2337 -1.5651 -3.0517
H -0.2850 0.7370 4.4073

Rotational constants (GHz): 4.087, 0.850, 0.745

COC[C@H]1C=CCC[C@H]1B(O)O, C8H15BO3:

27
COC[C@H]1C=CCC[C@H]1B(O)O
C 2.0174 0.1608 -1.1590
C 1.0051 0.8714 1.3756
C 0.5119 -0.0220 -0.9341
H -0.0039 0.3241 -1.8378
C 2.8359 -0.2110 0.0731
H 2.9087 -1.2963 0.1622
H 3.8573 0.1613 -0.0322
H 2.3443 -0.4346 -2.0115
H -1.6242 1.4868 1.4072
H -1.3877 -0.2644 1.2803
O 0.9909 -2.5357 -0.7285
H 0.6443 1.2842 2.3123
C 2.2321 0.3498 1.3240
B 0.0596 -1.5391 -0.7944
C -3.6020 0.5942 0.1101
H 0.0731 1.9452 -0.2016
H 2.2094 1.2095 -1.4054
H -4.2489 0.5513 -0.7610
H 2.8322 0.3313 2.2261
C 0.0638 0.9252 0.2009
C -1.3425 0.6793 0.7224
O -2.2666 0.6354 -0.3563
H -3.7723 -0.2878 0.7342
H -3.8348 1.4890 0.6917
H 0.5665 -3.3968 -0.7085
H -1.8143 -1.1114 -0.8723
O -1.2553 -1.8999 -0.8175

Rotational constants (GHz): 1.378, 0.722, 0.550

COC[C@H]1C=CCC[C@@H]1C(C)C, C11H20O:

32
COC[C@H]1C=CCC[C@@H]1C(C)C
C -0.7305 0.7607 -1.4849
H 2.1019 1.7991 1.3007
H -2.3268 2.1817 -1.8094
H -1.5497 0.7030 -3.4855
H 1.9057 0.0925 -2.3532
H 0.7586 0.2546 2.9202
H -0.6357 -2.3246 3.4292
C 0.8710 -1.1506 -0.9104
C 2.1017 -0.3905 -1.3904
H -1.0707 -0.7961 -0.0649
C -1.1036 0.0172 -2.7652
H 0.0671 1.4732 -1.7200
H -2.7476 0.8695 -0.7072
H -1.8367 -0.7642 -2.5520
C -1.9475 1.5496 -1.0062
H -1.7265 2.1954 -0.1589
H -0.2443 -0.4496 -3.2431
C 0.3295 0.5546 0.8263
C 0.2860 -0.2891 2.0918
H 1.1693 -1.8162 -0.0973
C 1.7300 1.0578 0.6019
O -1.0594 -0.5729 2.4092
C 2.5207 0.6463 -0.3918
C -0.2155 -0.2002 -0.3972
H 3.5096 1.0770 -0.4954
H -0.7329 -0.8631 4.4345
H 0.8449 -1.2234 1.9528
H -0.3089 1.4161 1.0319
H 0.4825 -1.7898 -1.7021
C -1.1576 -1.3718 3.5632
H 2.9274 -1.0827 -1.5669
H -2.2119 -1.5635 3.7402

Rotational constants (GHz): 1.133, 0.687, 0.534

COC[C@H]1C=CCC[C@@H]1C1CCC1, C12H20O:

33
COC[C@H]1C=CCC[C@@H]1C1CCC1
C 1.1783 -3.8790 -0.6478
H 0.1264 0.7285 2.4352
C -0.6762 -0.7209 -0.6078
C -0.4354 -2.2128 -0.4357
H 2.2124 -4.0334 -0.9422
C -0.5045 0.1719 1.7400
H -3.7594 0.4327 0.5250
H 0.5277 -4.4848 -1.2864
H 2.1148 1.8857 1.0888
H 1.1384 -0.3559 0.4619
H -1.8216 1.8823 1.5790
H 2.0502 0.8626 -1.4573
C 0.1596 0.1221 0.3634
H -0.6238 -2.5131 0.6035
C -1.8953 0.7944 1.6758
C 1.3530 2.4608 0.5594
C -2.6914 0.2497 0.5276
H -2.7869 -0.7984 -1.2785
C -2.1462 -0.4277 -0.4858
H 0.9258 3.1956 1.2394
H -0.5586 2.0182 -0.3831
H -0.5882 -0.8433 2.1351
H 1.0468 -4.2028 0.3895
O 0.8976 -2.5075 -0.7923
H -2.4310 0.6158 2.6100
C 0.3927 1.5127 -0.1962
C 1.3053 1.6597 -1.4371
H -1.1263 -2.7812 -1.0718
C 1.8744 2.9506 -0.8089
H 1.3263 3.8282 -1.1478
H 0.8357 1.7330 -2.4159
H 2.9408 3.1385 -0.9096
H -0.3615 -0.4823 -1.6295

Rotational constants (GHz): 0.939, 0.599, 0.438

COC[C@H]1C=CCC[C@H]1C=O, C9H14O2:

25
COC[C@H]1C=CCC[C@H]1C=O
C 2.3808 -1.1291 0.6329
H -3.8415 -0.0805 -0.7625
C 0.9485 0.7573 -0.1563
H -0.4621 1.3950 1.3484
O -2.0358 0.9034 -0.5083
C 1.4847 -1.1757 1.8351
H 0.9683 -1.2199 -0.9913
C 0.4288 1.5423 -1.3368
H -0.0310 2.5140 -1.0932
H -2.0920 -0.4957 1.0091
C -3.0545 0.4058 -1.3466
C 1.6814 -0.5096 -0.5698
H 3.2804 -0.5561 0.8798
O 0.5321 1.1788 -2.4848
H 1.7847 -1.8095 2.6608
H -1.1544 -0.9617 -0.4184
C 0.3541 -0.4736 1.9372
C -0.1578 0.4577 0.8733
H 2.7249 -2.1366 0.3935
H -0.2534 -0.5699 2.8297
C -1.4118 -0.1197 0.2354
H -2.6511 -0.3117 -2.0666
H 1.6595 1.4277 0.3449
H 2.3921 -0.2840 -1.3631
H -3.4749 1.2513 -1.8823

Rotational constants (GHz): 1.646, 0.876, 0.649